Bond strengths (computed, gas phase, 298.15 K, some bonds left out, ±2 kJ/mol)

COC(=O)C(=O)NNc1cc(N=CC2CC2(Cl)C(C)=O)ncn1:

bond: radicals formed; bond dissociation enthalpy (kJ/mol)
N-N: COC(=O)C([NH])=O + CC(=O)C1(Cl)CC1C=Nc1cc([NH])ncn1; 311.8
C-N: COC(=O)[C]=O + CC(=O)C1(Cl)CC1C=Nc1cc(N[NH])ncn1; 323.7
N-H: COC(=O)C(=O)N[N]c1cc(N=CC2CC2(Cl)C(C)=O)ncn1 + hydrogen atom, [H]; 338.1
C-N: COC(=O)C(=O)N[NH] + CC(=O)C1(Cl)CC1C=Nc1c[c]ncn1; 355.2
C-C: CO[C]=O + CC(=O)C1(Cl)CC1C=Nc1cc(NN[C]=O)ncn1; 359.3
C-Cl: COC(=O)C(=O)NNc1cc(N=CC2C[C]2C(C)=O)ncn1 + chlorine atom, [Cl]; 361.8
C-C: COC(=O)C(=O)NNc1cc(N=CC2CC2(Cl)[C]=O)ncn1 + methyl radical, [CH3]; 367.0
N-H: COC(=O)C(=O)[N]Nc1cc(N=CC2CC2(Cl)C(C)=O)ncn1 + hydrogen atom, [H]; 368.5
C-C: COC(=O)C(=O)NNc1cc(N=CC2C[C]2Cl)ncn1 + acetyl radical, C[C]=O; 376.2
C-N: COC(=O)C(=O)NNc1c[c]ncn1 + CC(=O)C1(Cl)CC1C=[N]; 385.8
C-H: [CH2]C(=O)C1(Cl)CC1C=Nc1cc(NNC(=O)C(=O)OC)ncn1 + hydrogen atom, [H]; 402.9
C-H: COC(=O)C(=O)NNc1cc(N=C[C]2CC2(Cl)C(C)=O)ncn1 + hydrogen atom, [H]; 414.5
C-H: [CH2]OC(=O)C(=O)NNc1cc(N=CC2CC2(Cl)C(C)=O)ncn1 + hydrogen atom, [H]; 418.0
C-H: COC(=O)C(=O)NNc1cc(N=[C]C2CC2(Cl)C(C)=O)ncn1 + hydrogen atom, [H]; 420.9
C-O: methoxy radical, C[O] + CC(=O)C1(Cl)CC1C=Nc1cc(NNC(=O)[C]=O)ncn1; 427.1
C-C: [CH]=Nc1cc(NNC(=O)C(=O)OC)ncn1 + CC(=O)C1(Cl)[CH]C1; 439.6
C-H: COC(=O)C(=O)NNc1cc(N=CC2CC2(Cl)C(C)=O)n[c]n1 + hydrogen atom, [H]; 454.3
C-H: COC(=O)C(=O)NNc1cc(N=CC2[CH]C2(Cl)C(C)=O)ncn1 + hydrogen atom, [H]; 461.0
C-H: COC(=O)C(=O)NNc1[c]c(N=CC2CC2(Cl)C(C)=O)ncn1 + hydrogen atom, [H]; 485.8

C=CC=C(C(=O)CC#N)[N+](=O)[O-]:

C-N: C=CC=[C]C(=O)CC#N + O=[N+][O-]; 272.5
C-C: C=CC=C([C]=O)[N+](=O)[O-] + [CH2]C#N; 311.4
C-H: C=CC=C(C(=O)[CH]C#N)[N+](=O)[O-] + hydrogen atom, [H]; 379.4
C-H: C=[C]C=C(C(=O)CC#N)[N+](=O)[O-] + hydrogen atom, [H]; 410.5
C-C: C=CC=[C][N+](=O)[O-] + N#CC[C]=O; 413.8
C-H: C=C[C]=C(C(=O)CC#N)[N+](=O)[O-] + hydrogen atom, [H]; 436.6
C-C: [CH2]C(=O)C(=CC=C)[N+](=O)[O-] + [C]#N; 464.0
C-H: [CH]=CC=C(C(=O)CC#N)[N+](=O)[O-] + hydrogen atom, [H]; 470.5
C-C: vinyl radical, [CH]=C + [CH]=C(C(=O)CC#N)[N+](=O)[O-]; 507.4

N#CCC(=O)C=CC[N+](=O)[O-]:

C-N: [CH2]C=CC(=O)CC#N + O=[N+][O-]; 167.6
C-C: [CH2]C#N + O=[C]C=CC[N+](=O)[O-]; 312.3
C-H: N#CCC(=O)C=C[CH][N+](=O)[O-] + hydrogen atom, [H]; 347.3
C-H: N#C[CH]C(=O)C=CC[N+](=O)[O-] + hydrogen atom, [H]; 371.9
C-C: N#CC[C]=O + [CH]=CC[N+](=O)[O-]; 407.5
C-C: [CH]=CC(=O)CC#N + [CH2][N+](=O)[O-]; 415.4
C-H: N#CCC(=O)[C]=CC[N+](=O)[O-] + hydrogen atom, [H]; 461.2
C-H: N#CCC(=O)C=[C]C[N+](=O)[O-] + hydrogen atom, [H]; 461.8
C-C: [C]#N + [CH2]C(=O)C=CC[N+](=O)[O-]; 464.2

CC(=O)Oc1cnc(C(C)=O)nc1:

C-O: acetyl radical, C[C]=O + CC(=O)c1ncc([O])cn1; 326.8
C-C: CC(=O)Oc1cnc([C]=O)nc1 + methyl radical, [CH3]; 363.1
C-C: CC(=O)Oc1cn[c]nc1 + acetyl radical, C[C]=O; 384.5
C-C: methyl radical, [CH3] + CC(=O)c1ncc(O[C]=O)cn1; 398.4
C-H: [CH2]C(=O)c1ncc(OC(C)=O)cn1 + hydrogen atom, [H]; 399.6
C-H: [CH2]C(=O)Oc1cnc(C(C)=O)nc1 + hydrogen atom, [H]; 412.9
C-O: CC([O])=O + CC(=O)c1nc[c]cn1; 418.9
C-H: CC(=O)Oc1[c]nc(C(C)=O)nc1 + hydrogen atom, [H]; 447.6